Deprotonation enthalpies (calculated, isolated molecules, 298.15 K, from a machine-learned potential, ±0.6 kcal/mol):

**CCc1ccc2ccc(CN)cc2n1**

ion formed: atom, deprotonation enthalpy (kcal/mol)
- CCc1ccc2ccc(C[NH-])cc2n1: N, 385.4

**CC(C)c1ccc2cc(S)oc2c1**

- CC(C)c1ccc2cc([S-])oc2c1: S, 328.7

**C#CC(=O)CC=C**

- C#CC(=O)[CH-]C=C: C, 343.9
- [C-]#CC(=O)CC=C: C, 358.7

**C=COC(C=CCC(C)=O)N(C)C**

- C=COC(C=C[CH-]C(C)=O)N(C)C: C, 349.8
- C=COC(C=CCC([CH2-])=O)N(C)C: C, 363.4